Computed conformers of C1CC[C@@H]2CNC[C@H]2C1 (gas phase, atoms numbered as in the SMILES, hydrogens last, ±0.004 eV)

{"conformer": "1", "shape": "C5 on C4 equatorial; C7 on C8 equatorial", "relative_energy_ev": 0.000}
{"conformer": "2", "shape": "differs in other angles", "relative_energy_ev": 0.249}